Bond lengths and angles (computed, gas phase, atoms numbered as in the SMILES, hydrogens last)

CN[C@@H](c1nnsn1)[C@@](CO[C@@H](C(F)F)[N+](=O)[O-])(NN)C1(F)CC1:

bond     length (Å)
C1-N2    1.459
N2-C3    1.460
C3-C4    1.501
C4:N5    1.369
N5:N6    1.299
N6:S7    1.647
S7:N8    1.612
C3-C9    1.566
C9-C10   1.523
C10-O11  1.433
O11-C12  1.368
C12-C13  1.517
C13-F14  1.352
C13-F15  1.350
C12-N16  1.524
N16=O17  1.222
N16-O18  1.217
C9-N19   1.460
N19-N20  1.435
C9-C21   1.527
C21-F22  1.379
C21-C23  1.487
C23-C24  1.516
N8:C4    1.320
C24-C21  1.489
C1-H25   1.087
C1-H26   1.088
C1-H27   1.096
N2-H28   1.010
C3-H29   1.091
C10-H30  1.093
C10-H31  1.086
C12-H32  1.091
C13-H33  1.086
N19-H34  1.016
N20-H35  1.010
N20-H36  1.014
C23-H37  1.079
C23-H38  1.079
C24-H39  1.077
C24-H40  1.079

angle      value (degrees)
C1-N2-C3   114.0
N2-C3-C4   111.0
N2-C3-C9   108.9
C4-C3-C9   111.9
C3-C4-N5   121.0
C3-C4-N8   122.5
N5-C4-N8   116.5
C4-N5-N6   111.6
N5-N6-S7   108.8
N6-S7-N8   96.8
S7-N8-C4   106.3
C3-C9-C10  112.9
C3-C9-N19  112.3
C3-C9-C21  108.1

CN[C@@H](c1nnsn1)[C@@](CO[C@H](C(F)F)[N+](=O)[O-])(NN)C1(F)CC1:

bond     length (Å)
C1-N2    1.459
N2-C3    1.456
C3-C4    1.502
C4:N5    1.372
N5:N6    1.295
N6:S7    1.653
S7:N8    1.616
C3-C9    1.561
C9-C10   1.525
C10-O11  1.427
O11-C12  1.357
C12-C13  1.526
C13-F14  1.347
C13-F15  1.352
C12-N16  1.528
N16=O17  1.224
N16-O18  1.210
C9-N19   1.461
N19-N20  1.431
C9-C21   1.524
C21-F22  1.385
C21-C23  1.480
C23-C24  1.515
N8:C4    1.321
C24-C21  1.495
C1-H25   1.087
C1-H26   1.096
C1-H27   1.089
N2-H28   1.012
C3-H29   1.096
C10-H30  1.090
C10-H31  1.088
C12-H32  1.088
C13-H33  1.088
N19-H34  1.015
N20-H35  1.012
N20-H36  1.015
C23-H37  1.079
C23-H38  1.077
C24-H39  1.079
C24-H40  1.080

angle      value (degrees)
C1-N2-C3   113.0
N2-C3-C4   109.3
N2-C3-C9   108.7
C4-C3-C9   112.1
C3-C4-N5   121.7
C3-C4-N8   121.9
N5-C4-N8   116.5
C4-N5-N6   111.8
N5-N6-S7   108.9
N6-S7-N8   96.6
S7-N8-C4   106.3
C3-C9-C10  107.6
C3-C9-N19  112.5
C3-C9-C21  107.6

CN[C@@H](c1nnsn1)[C@](CO[C@@H](C(F)F)[N+](=O)[O-])(NN)C1(F)CC1:

bond     length (Å)
C1-N2    1.454
N2-C3    1.454
C3-C4    1.508
C4:N5    1.370
N5:N6    1.297
N6:S7    1.649
S7:N8    1.616
C3-C9    1.567
C9-C10   1.533
C10-O11  1.429
O11-C12  1.362
C12-C13  1.525
C13-F14  1.346
C13-F15  1.352
C12-N16  1.525
N16=O17  1.226
N16-O18  1.208
C9-N19   1.461
N19-N20  1.430
C9-C21   1.522
C21-F22  1.391
C21-C23  1.488
C23-C24  1.518
N8:C4    1.320
C24-C21  1.483
C1-H25   1.090
C1-H26   1.087
C1-H27   1.097
N2-H28   1.011
C3-H29   1.093
C10-H30  1.088
C10-H31  1.086
C12-H32  1.088
C13-H33  1.089
N19-H34  1.012
N20-H35  1.017
N20-H36  1.013
C23-H37  1.079
C23-H38  1.080
C24-H39  1.079
C24-H40  1.076

angle      value (degrees)
C1-N2-C3   113.4
N2-C3-C4   112.8
N2-C3-C9   112.4
C4-C3-C9   112.1
C3-C4-N5   120.8
C3-C4-N8   122.6
N5-C4-N8   116.5
C4-N5-N6   111.8
N5-N6-S7   108.7
N6-S7-N8   96.9
S7-N8-C4   106.1
C3-C9-C10  106.1
C3-C9-N19  116.8
C3-C9-C21  107.2

CN[C@@]1(B(O)O)[C@H](NCc2c[nH]nn2)C[C@]1(OCO)C(C)=O:

bond     length (Å)
C1-N2    1.465
N2-C3    1.449
C3-B4    1.593
B4-O5    1.364
B4-O6    1.358
C3-C7    1.562
C7-N8    1.453
N8-C9    1.464
C9-C10   1.490
C10:C11  1.372
C11:N12  1.349
N12:N13  1.339
N13:N14  1.302
C7-C15   1.533
C15-C16  1.543
C16-O17  1.421
O17-C18  1.401
C18-O19  1.404
C16-C20  1.531
C20-C21  1.504
C20=O22  1.212
C16-C3   1.581
N14:C10  1.364
C1-H23   1.089
C1-H24   1.090
C1-H25   1.091
N2-H26   1.012
O5-H27   0.960
O6-H28   0.971
C7-H29   1.095
N8-H30   1.011
C9-H31   1.089
C9-H32   1.096
C11-H33  1.074
N12-H34  1.004
C15-H35  1.089
C15-H36  1.085
C18-H37  1.089
C18-H38  1.089
O19-H39  0.960
C21-H40  1.092
C21-H41  1.086
C21-H42  1.088

angle      value (degrees)
C1-N2-C3   114.2
N2-C3-B4   107.8
N2-C3-C7   115.2
N2-C3-C16  119.4
B4-C3-C7   107.7
B4-C3-C16  118.7
C7-C3-C16  86.1
C3-B4-O5   122.5
C3-B4-O6   117.2
O5-B4-O6   120.3
C3-C7-N8   118.4
C3-C7-C15  88.7
N8-C7-C15  117.6
C7-N8-C9   113.8

CN[C@@]1(B(O)O)CC[C@@H](C[C@@H]2CCCNCC2)C[C@H]2CCCC[C@@H]21:

bond     length (Å)
C1-N2    1.458
N2-C3    1.486
C3-B4    1.597
B4-O5    1.359
B4-O6    1.364
C3-C7    1.538
C7-C8    1.529
C8-C9    1.531
C9-C10   1.532
C10-C11  1.531
C11-C12  1.533
C12-C13  1.525
C13-C14  1.527
C14-N15  1.457
N15-C16  1.457
C16-C17  1.534
C9-C18   1.528
C18-C19  1.535
C19-C20  1.538
C20-C21  1.524
C21-C22  1.539
C22-C23  1.530
C23-C24  1.531
C24-C3   1.553
C17-C11  1.531
C24-C19  1.550
C1-H25   1.090
C1-H26   1.094
C1-H27   1.089
N2-H28   1.013
O5-H29   0.967
O6-H30   0.960
C7-H31   1.091
C7-H32   1.091
C8-H33   1.096
C8-H34   1.093
C9-H35   1.096
C10-H36  1.096
C10-H37  1.096
C11-H38  1.096
C12-H39  1.095
C12-H40  1.093
C13-H41  1.095
C13-H42  1.093
C14-H43  1.092
C14-H44  1.093
N15-H45  1.010
C16-H46  1.093
C16-H47  1.091
C17-H48  1.092
C17-H49  1.094
C18-H50  1.094
C18-H51  1.097
C19-H52  1.093
C20-H53  1.092
C20-H54  1.092
C21-H55  1.090
C21-H56  1.092
C22-H57  1.092
C22-H58  1.091
C23-H59  1.090
C23-H60  1.094
C24-H61  1.100

angle      value (degrees)
C1-N2-C3   116.5
N2-C3-B4   106.4
N2-C3-C7   113.6
N2-C3-C24  105.5
B4-C3-C7   110.4
B4-C3-C24  108.9
C7-C3-C24  111.6
C3-B4-O5   120.3
C3-B4-O6   120.0
O5-B4-O6   119.7
C3-C7-C8   115.6
C7-C8-C9   113.3
C8-C9-C10  108.9
C8-C9-C18  114.4

CN[C@@]1(B(O)O)CC[C@@H](C[C@@H]2CCCNCC2)C[C@H]2CCCC[C@H]21:

bond     length (Å)
C1-N2    1.462
N2-C3    1.489
C3-B4    1.607
B4-O5    1.364
B4-O6    1.362
C3-C7    1.541
C7-C8    1.534
C8-C9    1.532
C9-C10   1.531
C10-C11  1.531
C11-C12  1.536
C12-C13  1.529
C13-C14  1.531
C14-N15  1.454
N15-C16  1.457
C16-C17  1.533
C9-C18   1.528
C18-C19  1.538
C19-C20  1.534
C20-C21  1.525
C21-C22  1.523
C22-C23  1.530
C23-C24  1.536
C24-C3   1.567
C17-C11  1.534
C24-C19  1.547
C1-H25   1.089
C1-H26   1.093
C1-H27   1.090
N2-H28   1.011
O5-H29   0.961
O6-H30   0.969
C7-H31   1.097
C7-H32   1.090
C8-H33   1.086
C8-H34   1.093
C9-H35   1.094
C10-H36  1.096
C10-H37  1.096
C11-H38  1.094
C12-H39  1.093
C12-H40  1.094
C13-H41  1.094
C13-H42  1.093
C14-H43  1.091
C14-H44  1.094
N15-H45  1.012
C16-H46  1.093
C16-H47  1.091
C17-H48  1.096
C17-H49  1.093
C18-H50  1.092
C18-H51  1.093
C19-H52  1.094
C20-H53  1.094
C20-H54  1.092
C21-H55  1.091
C21-H56  1.093
C22-H57  1.091
C22-H58  1.095
C23-H59  1.093
C23-H60  1.089
C24-H61  1.099

angle      value (degrees)
C1-N2-C3   115.9
N2-C3-B4   103.5
N2-C3-C7   110.9
N2-C3-C24  106.9
B4-C3-C7   117.1
B4-C3-C24  103.3
C7-C3-C24  114.1
C3-B4-O5   124.2
C3-B4-O6   117.8
O5-B4-O6   117.9
C3-C7-C8   117.5
C7-C8-C9   115.7
C8-C9-C10  110.4
C8-C9-C18  112.7